# Reaction enthalpies from bond strengths (computed, gas phase, 298.15 K, bond dissociation enthalpies in kJ/mol, ±1.8 kJ/mol)

ClC1COOC1 + hydrogen sulfide, S → SC1COOC1 + hydrogen chloride, Cl
Broken: C-Cl in ClC1COOC1 348.1, S-H in hydrogen sulfide, S 380.5
Formed: C-S in SC1COOC1 306.0, Cl-H in hydrogen chloride, Cl 431.1
ΔH = 728.6 - 737.1 = -8.5 kJ/mol